Computed positions (nm), relaxed molecules. Atoms in the order of the SMILES, hydrogens last

C=C[C@H]([SiH3])OC(=O)CC(=C)C

C1: at (-0.0532, 0.2322, -0.2582)
C2: at (0.0430, 0.1414, -0.2741)
C3: at (0.0905, 0.0457, -0.1703)
Si4: at (0.0444, -0.1332, -0.2147)
O5: at (0.0285, 0.0780, -0.0439)
C6: at (0.0999, 0.0476, 0.0662)
O7: at (0.2113, 0.0018, 0.0636)
C8: at (0.0191, 0.0733, 0.1910)
C9: at (-0.0700, -0.0452, 0.2199)
C10: at (-0.2027, -0.0346, 0.2120)
C11: at (-0.0005, -0.1729, 0.2563)
H12: at (-0.1041, 0.2442, -0.1637)
H13: at (-0.0819, 0.2966, -0.3399)
H14: at (0.0923, 0.1312, -0.3701)
H15: at (0.1989, 0.0529, -0.1590)
H16: at (0.1126, -0.1695, -0.3405)
H17: at (0.0865, -0.2234, -0.1061)
H18: at (-0.1017, -0.1401, -0.2329)
H19: at (0.0899, 0.0879, 0.2724)
H20: at (-0.0409, 0.1630, 0.1775)
H21: at (-0.2501, 0.0587, 0.1850)
H22: at (-0.2668, -0.1193, 0.2324)
H23: at (-0.0723, -0.2528, 0.2734)
H24: at (0.0591, -0.1595, 0.3467)
H25: at (0.0684, -0.2038, 0.1776)

CP(C)COC(=N)CC1CC1

C1: at (-0.2711, -0.1226, 0.1143)
P2: at (-0.1801, -0.0306, 0.2443)
C3: at (-0.1790, 0.1367, 0.1687)
C4: at (-0.0084, -0.0830, 0.2048)
O5: at (0.0201, -0.0668, 0.0653)
C6: at (0.1456, -0.0976, 0.0268)
N7: at (0.2315, -0.1390, 0.1106)
C8: at (0.1632, -0.0738, -0.1207)
C9: at (0.1585, 0.0728, -0.1564)
C10: at (0.0263, 0.1380, -0.1836)
C11: at (0.1219, 0.1119, -0.2968)
H12: at (-0.2309, -0.1033, 0.0150)
H13: at (-0.2658, -0.2295, 0.1347)
H14: at (-0.3760, -0.0934, 0.1170)
H15: at (-0.2806, 0.1763, 0.1693)
H16: at (-0.1167, 0.2032, 0.2284)
H17: at (-0.1417, 0.1348, 0.0664)
H18: at (0.0056, -0.1874, 0.2330)
H19: at (0.0622, -0.0242, 0.2636)
H20: at (0.3194, -0.1569, 0.0632)
H21: at (0.2583, -0.1174, -0.1516)
H22: at (0.0836, -0.1260, -0.1741)
H23: at (0.2332, 0.1339, -0.1076)
H24: at (0.0122, 0.2400, -0.1516)
H25: at (-0.0615, 0.0755, -0.1765)
H26: at (0.0976, 0.0322, -0.3655)
H27: at (0.1726, 0.1962, -0.3410)

CC(=O)NCCON=O

C1: at (-0.1032, -0.2228, -0.0676)
C2: at (-0.0737, -0.0771, -0.0919)
O3: at (-0.1579, 0.0007, -0.1335)
N4: at (0.0531, -0.0363, -0.0638)
C5: at (0.0885, 0.1035, -0.0721)
C6: at (0.0339, 0.1829, 0.0450)
O7: at (0.0949, 0.1383, 0.1666)
N8: at (0.0039, 0.0571, 0.2391)
O9: at (0.0539, 0.0145, 0.3360)
H10: at (-0.1552, -0.2626, -0.1543)
H11: at (-0.0138, -0.2817, -0.0486)
H12: at (-0.1698, -0.2305, 0.0180)
H13: at (0.1167, -0.1008, -0.0208)
H14: at (0.0477, 0.1444, -0.1644)
H15: at (0.1971, 0.1114, -0.0749)
H16: at (0.0580, 0.2886, 0.0349)
H17: at (-0.0740, 0.1702, 0.0522)

C=CO[C@H](/C=C/CC)CC(C)=O

C1: at (0.1961, -0.2336, -0.0470)
C2: at (0.0676, -0.2663, -0.0333)
O3: at (-0.0414, -0.1866, -0.0466)
C4: at (-0.0195, -0.0531, -0.0911)
C5: at (0.0270, 0.0382, 0.0187)
C6: at (0.0298, 0.0063, 0.1479)
C7: at (0.0754, 0.0986, 0.2564)
C8: at (0.1966, 0.0432, 0.3310)
C9: at (-0.1528, -0.0079, -0.1486)
C10: at (-0.1448, 0.1226, -0.2245)
C11: at (-0.2761, 0.1827, -0.2672)
O12: at (-0.0388, 0.1753, -0.2506)
H13: at (0.2698, -0.3113, -0.0349)
H14: at (0.2302, -0.1334, -0.0679)
H15: at (0.0369, -0.3670, -0.0089)
H16: at (0.0546, -0.0541, -0.1716)
H17: at (0.0574, 0.1370, -0.0141)
H18: at (0.0005, -0.0938, 0.1780)
H19: at (-0.0062, 0.1140, 0.3275)
H20: at (0.0991, 0.1962, 0.2135)
H21: at (0.2263, 0.1093, 0.4123)
H22: at (0.2814, 0.0315, 0.2636)
H23: at (0.1743, -0.0546, 0.3736)
H24: at (-0.2270, 0.0005, -0.0689)
H25: at (-0.1899, -0.0841, -0.2177)
H26: at (-0.2581, 0.2707, -0.3282)
H27: at (-0.3348, 0.1097, -0.3229)
H28: at (-0.3341, 0.2101, -0.1790)